Calculated bonds broken and formed (gas phase, 298.15 K, bond dissociation enthalpies in kJ/mol, ±2 kJ/mol)

CCCCC(C)CN + ClCl → Cl + CCC(Cl)CC(C)CN; broken H-C in CCCCC(C)CN 411.9, Cl-Cl in ClCl 242.0; formed H-Cl in Cl 431.1, C-Cl in CCC(Cl)CC(C)CN 357.3; ΔH 653.9 - 788.4 = -134.5 kJ/mol